Conformers of O=C[C@H]1CCSC[C@H]2OCC[C@@H]12, calculated (gas phase, atoms numbered as in the SMILES, hydrogens last, from a machine-learned potential, ±0.004 eV)

conformer	shape	ΔE (eV)
1	O1-C2-C3-C4 12°	0.000
2	O1-C2-C3-C4 -126°	0.004
3	O1-C2-C3-C4 -134°	0.054
4	O1-C2-C3-C4 122°	0.071
5	O1-C2-C3-C4 -128°	0.087